## Geometry and vibrations, computed (isolated molecules, Å, at the energy minimum)

### C[S@](=O)c1cc([C@@H]2CO2)[nH]n1, C6H8N2O2S

19
C[S@](=O)c1cc([C@@H]2CO2)[nH]n1
N -0.009 1.560 0.193
O 2.503 0.340 -2.447
C 0.079 -0.520 1.046
H -0.192 2.643 -2.289
H 1.613 -1.266 -0.377
N -0.480 0.708 1.117
H -1.136 1.018 1.813
H -2.436 -1.621 1.314
H 0.442 -2.267 2.293
O -1.228 -1.161 3.004
C 0.435 1.952 -2.849
H -0.106 1.043 -3.103
H 0.835 2.427 -3.742
C -0.337 -1.588 1.971
C 0.866 0.828 -0.488
C 0.979 -0.485 0.001
H -1.940 -3.057 2.357
C -1.726 -2.057 2.004
S 1.836 1.503 -1.818

Harmonic vibrations (cm^-1): 34, 57, 108, 118, 178, 198, 234, 275, 343, 384, 425, 435, 542, 608, 678, 696, 698, 711, 832, 857, 898, 952, 975, 986, 997, 1046, 1099, 1107, 1123, 1162, 1173, 1184, 1266, 1308, 1327, 1352, 1422, 1442, 1455, 1469, 1492, 1528, 1612, 3046, 3118, 3159, 3161, 3164, 3220, 3284, 3657
Zero-point energy: 89.5 kcal/mol
Entropy at 298.15 K (vibrations below 60 cm^-1 counted as 60): 430.7 J/(mol K)
Rotational constants (GHz): 2.960, 0.471, 0.440

### C[S@](=O)c1cc([C@H]2CO2)n[nH]1, C6H8N2O2S

19
C[S@](=O)c1cc([C@H]2CO2)n[nH]1
C -0.498 -0.312 -0.936
H 1.550 -1.691 2.483
H 1.281 0.995 -2.694
H 0.340 0.999 -4.215
C 1.216 -0.887 3.127
C 0.284 0.973 -3.129
S -0.505 -0.580 -2.689
H 1.263 -1.071 4.192
H -0.421 0.572 3.300
N -1.573 0.091 0.982
C 0.240 0.072 2.604
N -1.684 -0.083 -0.342
O -1.935 -0.462 -3.068
C -0.271 -0.042 1.227
H -0.329 1.789 -2.751
O 1.622 0.420 2.719
C 0.464 -0.302 0.051
H 1.526 -0.435 -0.047
H -2.572 -0.047 -0.816

Harmonic vibrations (cm^-1): 39, 67, 88, 109, 180, 192, 235, 292, 354, 384, 418, 464, 520, 610, 686, 692, 698, 720, 816, 859, 901, 949, 976, 985, 1009, 1013, 1098, 1100, 1134, 1157, 1174, 1176, 1265, 1283, 1333, 1358, 1433, 1450, 1468, 1482, 1502, 1526, 1581, 3045, 3111, 3155, 3162, 3166, 3210, 3270, 3638
Zero-point energy: 89.4 kcal/mol
Entropy at 298.15 K (vibrations below 60 cm^-1 counted as 60): 431.7 J/(mol K)
Rotational constants (GHz): 2.668, 0.491, 0.447

### C[S@](=O)c1cc([C@@H]2CO2)n[nH]1, C6H8N2O2S

19
C[S@](=O)c1cc([C@@H]2CO2)n[nH]1
C -0.517 0.624 -0.871
H -1.953 -1.379 -3.540
H 1.801 -1.064 3.806
S -1.598 0.572 -2.275
O 0.120 0.153 3.344
C 1.091 -0.843 3.020
C 1.120 0.471 2.374
H -1.717 -1.760 -1.810
C 0.630 0.655 0.996
C -0.572 0.180 0.433
H -1.357 -0.371 0.921
C -1.363 -1.168 -2.652
H -0.305 -1.340 -2.839
N 1.354 1.346 0.118
H 0.929 1.777 -1.853
N 0.636 1.306 -1.012
O -0.871 1.340 -3.317
H 0.709 -1.689 2.463
H 1.862 1.190 2.696

Harmonic vibrations (cm^-1): 37, 69, 87, 113, 178, 195, 236, 285, 354, 382, 431, 452, 522, 614, 684, 695, 697, 720, 818, 861, 902, 949, 976, 985, 1009, 1015, 1098, 1100, 1134, 1157, 1175, 1178, 1265, 1283, 1332, 1358, 1432, 1450, 1468, 1481, 1502, 1526, 1580, 3044, 3110, 3154, 3162, 3163, 3208, 3270, 3634
Zero-point energy: 89.4 kcal/mol
Entropy at 298.15 K (vibrations below 60 cm^-1 counted as 60): 431.4 J/(mol K)
Rotational constants (GHz): 2.649, 0.491, 0.447

### C[S@](=O)c1cc(CO)n[nH]1, C5H8N2O2S

18
C[S@](=O)c1cc(CO)n[nH]1
H 1.984 -0.150 -2.589
N -1.291 -0.492 0.019
H 1.218 1.539 -0.271
C 0.907 -0.209 -2.747
O 0.624 -1.432 -3.388
H -2.094 -0.914 0.456
H 0.221 0.605 4.101
S -1.015 1.083 2.156
C 0.443 0.798 -0.361
H 0.356 -0.712 2.894
C 0.367 0.364 3.051
C 0.195 -0.082 -1.436
H -0.214 -1.748 -3.034
C -0.540 0.488 0.554
N -0.861 -0.855 -1.198
O -2.215 0.280 2.499
H 1.291 0.806 2.683
H 0.622 0.631 -3.389

Harmonic vibrations (cm^-1): 30, 54, 102, 128, 219, 230, 252, 286, 318, 345, 378, 498, 523, 597, 666, 692, 702, 742, 800, 949, 976, 996, 1009, 1034, 1087, 1102, 1135, 1189, 1244, 1270, 1327, 1333, 1410, 1428, 1450, 1468, 1489, 1502, 1524, 1565, 3009, 3045, 3076, 3155, 3162, 3265, 3637, 3790
Zero-point energy: 86.0 kcal/mol
Entropy at 298.15 K (vibrations below 60 cm^-1 counted as 60): 423.7 J/(mol K)
Rotational constants (GHz): 3.500, 0.569, 0.525